Bond dissociation enthalpies (computed, isolated molecules, 298.15 K, some bonds left out, from a machine-learned potential, ±1.9 kJ/mol):

CC(C)(C)CC(=O)Br:

bond	radicals formed	bond dissociation enthalpy (kJ/mol)
C-C	[CH3] + C[C](C)CC(=O)Br	360.9
C-C	C[C](C)C + [CH2]C(=O)Br	347.1
C-Br	CC(C)(C)C[C]=O + [Br]	290.3
C-H	[CH2]C(C)(C)CC(=O)Br + [H]	428.6
C-H	CC(C)(C)[CH]C(=O)Br + [H]	391.3

CN(C)C1CSCS1:

bond	radicals formed	bond dissociation enthalpy (kJ/mol)
C-N	[CH3] + C[N]C1CSCS1	327.0
C-N	C[N]C + [CH]1CSCS1	303.0
C-H	[CH2]N(C)C1CSCS1 + [H]	391.4
C-H	CN(C)[C]1CSCS1 + [H]	373.8
C-H	CN(C)C1[CH]SCS1 + [H]	374.0
C-H	CN(C)C1CS[CH]S1 + [H]	360.6